## Proton affinities (calculated, isolated molecules, 298.15 K, from a machine-learned potential, ±0.02 eV)

### CC(=O)NCPF

ion formed: atom; proton affinity (eV)
- CC(=[OH+])NCPF: O; 9.138

### C#CCCCCC(=O)OC

- C#CCCCCC(=[OH+])OC: O; 8.967
- C#CCCCCC(=O)[OH+]C: O; 8.207

### CSCOC(=O)C(N)C(C)(C)C

- CSCOC(=O)C([NH3+])C(C)(C)C: N; 9.709
- C[SH+]COC(=O)C(N)C(C)(C)C: S; 8.696

### CC(C)(C)c1ncc(C(F)(F)F)cn1

- CC(C)(C)c1ncc(C(F)(F)F)c[nH+]1: N; 9.282

### O=C(O)N1C(C(F)F)CC2CCCC21

- OC(=[OH+])N1C(C(F)F)CC2CCCC21: O; 9.072
- O=C([OH2+])N1C(C(F)F)CC2CCCC21: O; 7.890

### CN(CCc1ccccc1)[N+](=O)[O-]

- C[NH+](CCc1ccccc1)[N+](=O)[O-]: N; 8.771

### CN(C)C1COCOC1

- C[NH+](C)C1COCOC1: N; 9.881

### C=CN(C)C(Sc1cnon1)n1nccn1

- C=C[NH+](C)C(Sc1cnon1)n1nccn1: N; 9.423
- C=CN(C)C(Sc1cnon1)n1ncc[nH+]1: N; 9.061
- C=CN(C)C(Sc1cno[nH+]1)n1nccn1: N; 8.964
- C=CN(C)C(Sc1c[nH+]on1)n1nccn1: N; 8.442